Deprotonation enthalpies (computed, gas phase, 298.15 K, from a machine-learned potential, ±2 kJ/mol)

**CNC(=O)CBr**

ion formed      atom  deprotonation enthalpy (kJ/mol)
C[N-]C(=O)CBr   N     1483
CNC(=O)[CH-]Br  C     1537

**O=C(O)C1CCCC(OP(=O)(O)O)C1**

ion formed                     atom  deprotonation enthalpy (kJ/mol)
O=C(O)C1CCCC(OP(=O)([O-])O)C1  O     1328
O=C(O)[C-]1CCCC(OP(=O)(O)O)C1  C     1488